Computed enthalpies of isomers (gas phase, 298.15 K, machine-learned potential, ±0.3 kcal/mol):

C10H20BClN2O6S:

isomer: relative enthalpy (kcal/mol)
- C[C@@]1(Cl)CC[C@@H](C=O)[C@](CO)(S(C)(=O)=O)N[C@@H](B(O)O)N1: 0.0
- C[C@@]1(Cl)CC[C@H](C=O)[C@@](CO)(S(C)(=O)=O)N[C@@H](B(O)O)N1: 0.1
- C[C@@]1(Cl)CC[C@@H](C=O)[C@](CO)(S(C)(=O)=O)N[C@H](B(O)O)N1: 2.6
- C[C@@]1(Cl)CC[C@@H](C=O)[C@@](CO)(S(C)(=O)=O)N[C@@H](B(O)O)N1: 4.0

C15H25NOS:

- CN1CC[C@@H](C(=O)[C@@H]2CCS[C@@H]3CCCC[C@H]32)C1: 0.0
- CN1CC[C@@H](C(=O)[C@@H]2CCS[C@@H]3CCCC[C@@H]32)C1: 2.0
- CN1CC[C@@H](C(=O)[C@@H]2CCS[C@H]3CCCC[C@@H]32)C1: 4.0
- CN1CC[C@@H](C(=O)[C@H]2CCS[C@@H]3CCCC[C@@H]23)C1: 6.4